**Computed bonds broken and formed (isolated molecules, 298.15 K, bond dissociation enthalpies in kJ/mol, machine-learned potential, ±3 kJ/mol)**

O=C(C[N+](=O)[O-])Nc1cccc([N+](=O)[O-])c1 + N -> NC[N+](=O)[O-] + O=CNc1cccc([N+](=O)[O-])c1; broken C-C in O=C(C[N+](=O)[O-])Nc1cccc([N+](=O)[O-])c1 355.7, N-H in N 448.6; formed C-N in NC[N+](=O)[O-] 372.2, C-H in O=CNc1cccc([N+](=O)[O-])c1 395.4; ΔH 804.3 - 767.6 = 36.7 kJ/mol